Calculated bond strengths (isolated molecules, 298.15 K, ±0.02 eV)

CCS(=O)(=O)NCC#N

| bond | radicals formed | bond dissociation enthalpy (eV) |
| --- | --- | --- |
| C-C | methyl radical, [CH3] + [CH2]S(=O)(=O)NCC#N | 4.049 |
| C-S | ethyl radical, [CH2]C + N#CCN[S](=O)=O | 3.326 |
| N-S | CC[S](=O)=O + N#CC[NH] | 3.241 |
| C-N | CCS([NH])(=O)=O + [CH2]C#N | 3.367 |
| C-C | [CH2]NS(=O)(=O)CC + [C]#N | 4.860 |
| C-H | [CH2]CS(=O)(=O)NCC#N + hydrogen atom, [H] | 4.387 |
| C-H | C[CH]S(=O)(=O)NCC#N + hydrogen atom, [H] | 4.316 |
| N-H | CCS(=O)(=O)[N]CC#N + hydrogen atom, [H] | 4.431 |
| C-H | CCS(=O)(=O)N[CH]C#N + hydrogen atom, [H] | 3.782 |

O=C1C=CC(=O)C(CCO)=C1

| bond | radicals formed | bond dissociation enthalpy (eV) |
| --- | --- | --- |
| C-C | O=C1[C]=CC(=O)C=C1 + [CH2]CO | 4.605 |
| C-C | [CH2]C1=CC(=O)C=CC1=O + [CH2]O | 3.129 |
| C-O | [CH2]CC1=CC(=O)C=CC1=O + hydroxyl radical, [OH] | 4.136 |
| C-H | O=C1[C]=CC(=O)C(CCO)=C1 + hydrogen atom, [H] | 4.910 |
| C-H | O=C1C=[C]C(=O)C(CCO)=C1 + hydrogen atom, [H] | 4.903 |
| C-H | O=C1C=CC(=O)C([CH]CO)=C1 + hydrogen atom, [H] | 3.747 |
| C-H | O=C1C=CC(=O)C(C[CH]O)=C1 + hydrogen atom, [H] | 4.036 |
| O-H | [O]CCC1=CC(=O)C=CC1=O + hydrogen atom, [H] | 4.572 |
| C-H | O=C1[C]=C(CCO)C(=O)C=C1 + hydrogen atom, [H] | 4.895 |

C=CC(SC#N)S(C)(=O)=O

| bond | radicals formed | bond dissociation enthalpy (eV) |
| --- | --- | --- |
| C-C | vinyl radical, [CH]=C + CS(=O)(=O)[CH]SC#N | 4.154 |
| C-S | C=C[CH]S(C)(=O)=O + N#C[S] | 2.300 |
| C-S | C=CC([S])S(C)(=O)=O + [C]#N | 4.321 |
| C-S | C=C[CH]SC#N + C[S](=O)=O | 2.219 |
| C-S | C=CC(SC#N)[S](=O)=O + methyl radical, [CH3] | 3.153 |
| C-H | [CH]=CC(SC#N)S(C)(=O)=O + hydrogen atom, [H] | 4.842 |
| C-H | C=[C]C(SC#N)S(C)(=O)=O + hydrogen atom, [H] | 4.719 |
| C-H | C=C[C](SC#N)S(C)(=O)=O + hydrogen atom, [H] | 3.615 |
| C-H | [CH2]S(=O)(=O)C(C=C)SC#N + hydrogen atom, [H] | 4.545 |

CC(=O)N1CCC(C2CC2)CC1

| bond | radicals formed | bond dissociation enthalpy (eV) |
| --- | --- | --- |
| C-C | methyl radical, [CH3] + O=[C]N1CCC(C2CC2)CC1 | 3.717 |
| C-N | acetyl radical, C[C]=O + C1CC(C2CC2)CC[N]1 | 3.969 |
| C-C | CC(=O)N1CC[CH]CC1 + [CH]1CC1 | 4.270 |
| C-H | [CH2]C(=O)N1CCC(C2CC2)CC1 + hydrogen atom, [H] | 4.296 |
| C-H | CC(=O)N1[CH]CC(C2CC2)CC1 + hydrogen atom, [H] | 4.118 |
| C-H | CC(=O)N1C[CH]C(C2CC2)CC1 + hydrogen atom, [H] | 4.370 |
| C-H | CC(=O)N1CC[C](C2CC2)CC1 + hydrogen atom, [H] | 4.176 |
| C-H | CC(=O)N1CCC([C]2CC2)CC1 + hydrogen atom, [H] | 4.626 |
| C-H | CC(=O)N1CCC(C2[CH]C2)CC1 + hydrogen atom, [H] | 4.723 |

CCOc1cnnc(C#N)c1S(=O)(=O)C1CCCCCCC1

| bond | radicals formed | bond dissociation enthalpy (eV) |
| --- | --- | --- |
| C-C | methyl radical, [CH3] + [CH2]Oc1cnnc(C#N)c1S(=O)(=O)C1CCCCCCC1 | 3.978 |
| C-O | ethyl radical, [CH2]C + N#Cc1nncc([O])c1S(=O)(=O)C1CCCCCCC1 | 3.305 |
| C-O | CC[O] + N#Cc1nnc[c]c1S(=O)(=O)C1CCCCCCC1 | 4.389 |
| C-C | CCOc1cnn[c]c1S(=O)(=O)C1CCCCCCC1 + [C]#N | 5.358 |
| C-S | CCOc1[c]c(C#N)nnc1 + O=[S](=O)C1CCCCCCC1 | 3.121 |
| C-S | CCOc1cnnc(C#N)c1[S](=O)=O + [CH]1CCCCCCC1 | 3.079 |
| C-H | [CH2]COc1cnnc(C#N)c1S(=O)(=O)C1CCCCCCC1 + hydrogen atom, [H] | 4.481 |
| C-H | C[CH]Oc1cnnc(C#N)c1S(=O)(=O)C1CCCCCCC1 + hydrogen atom, [H] | 4.223 |
| C-H | CCOc1[c]nnc(C#N)c1S(=O)(=O)C1CCCCCCC1 + hydrogen atom, [H] | 4.639 |
| C-H | CCOc1cnnc(C#N)c1S(=O)(=O)[C]1CCCCCCC1 + hydrogen atom, [H] | 3.962 |
| C-H | CCOc1cnnc(C#N)c1S(=O)(=O)C1[CH]CCCCCC1 + hydrogen atom, [H] | 4.162 |
| C-H | CCOc1cnnc(C#N)c1S(=O)(=O)C1C[CH]CCCCC1 + hydrogen atom, [H] | 4.187 |
| C-H | CCOc1cnnc(C#N)c1S(=O)(=O)C1CC[CH]CCCC1 + hydrogen atom, [H] | 4.182 |
| C-H | CCOc1cnnc(C#N)c1S(=O)(=O)C1CCC[CH]CCC1 + hydrogen atom, [H] | 4.086 |

N#Cc1cc(CO)[nH]n1

| bond | radicals formed | bond dissociation enthalpy (eV) |
| --- | --- | --- |
| C-C | [C]#N + OCc1c[c]n[nH]1 | 5.938 |
| C-C | N#Cc1c[c][nH]n1 + [CH2]O | 4.686 |
| C-O | [CH2]c1cc(C#N)n[nH]1 + hydroxyl radical, [OH] | 3.552 |
| C-H | N#Cc1[c]c(CO)[nH]n1 + hydrogen atom, [H] | 5.289 |
| C-H | N#Cc1cc([CH]O)[nH]n1 + hydrogen atom, [H] | 3.657 |
| O-H | N#Cc1cc(C[O])[nH]n1 + hydrogen atom, [H] | 4.587 |
| N-H | N#CC1=N[N]C(CO)=C1 + hydrogen atom, [H] | 4.666 |